**Calculated electron affinities of radicals (gas phase, 298.15 K, ±1.9 kJ/mol)**

radical: anion; electron affinity (kJ/mol)
- N#C[CH]NC(=O)CS: N#C[CH-]NC(=O)CS; 183.1
- N#CCNC(=O)[CH]S: N#CCNC(=O)[CH-]S; 203.6
- N#CCNC(=O)C[S]: N#CCNC(=O)C[S-]; 285.7
- N#CC[N]C(=O)CS: N#CC[N-]C(=O)CS; 360.7